# Calculated bonds broken and formed (gas phase, 298.15 K, bond dissociation enthalpies in kJ/mol, machine-learned potential, ±2 kJ/mol)

O=C(CO)C(O)CO + hydrogen peroxide (OO) → O=C(CO)C(O)C(O)O + water (O): ΔH -301.5 kJ/mol
  broken: C-H in O=C(CO)C(O)CO 400.2, O-O in hydrogen peroxide (OO) 209.5
  formed: C-O in O=C(CO)C(O)C(O)O 414.8, H-O in water (O) 496.4

C=CC(C=O)C(C)=O + hydrogen ([H][H]) → methane (C) + C=CC(C=O)C=O: ΔH -19.2 kJ/mol
  broken: C-C in C=CC(C=O)C(C)=O 357.6, H-H in hydrogen ([H][H]) 435.4
  formed: C-H in methane (C) 438.0, C-H in C=CC(C=O)C=O 374.2

N#CCN=CCCN + chlorine (ClCl) → N#CCN=CCCl + NCCl: ΔH -94.4 kJ/mol
  broken: C-C in N#CCN=CCCN 306.6, Cl-Cl in chlorine (ClCl) 242.0
  formed: C-Cl in N#CCN=CCCl 300.2, C-Cl in NCCl 342.8